Proton affinities, computed (gas phase, 298.15 K, machine-learned potential, ±1.8 kJ/mol):

CC(C)C1CO1

{"ion_formed": "CC(C)C1C[OH+]1", "atom": "O", "proton_affinity_kj_per_mol": 808.0}

COc1cnsc1

{"ion_formed": "COc1c[nH+]sc1", "atom": "N", "proton_affinity_kj_per_mol": 887.2}
{"ion_formed": "C[OH+]c1cnsc1", "atom": "O", "proton_affinity_kj_per_mol": 740.9}